Calculated positions (Å), a molecule relaxed and distorted. Atoms in the order of the SMILES, hydrogens last

CC(=O)CC(=O)/C=C/[C@@H](O)C(N)=O:

1.72 eV higher:
atom,x (Å),y (Å),z (Å)
C1,1.42,0.19,3.04
C2,0.43,-0.39,2.02
O3,0.59,-1.34,1.32
C4,-0.83,0.40,2.00
C5,-0.76,1.53,1.03
O6,-0.47,2.65,1.50
C7,-0.78,1.31,-0.41
C8,-0.92,0.07,-0.93
C9,-0.87,-0.15,-2.26
O10,-0.87,0.93,-3.18
C11,0.46,-1.07,-2.70
N12,0.81,-1.89,-1.67
O13,0.96,-0.91,-3.73
H14,1.51,1.25,2.86
H15,2.37,-0.36,2.89
H16,1.04,0.02,4.06
H17,-1.13,0.79,3.01
H18,-1.73,-0.29,1.63
H19,-0.58,2.23,-1.02
H20,-1.21,-0.69,-0.31
H21,-1.60,-0.92,-2.64
H22,-0.19,0.71,-3.81
H23,0.66,-1.77,-0.70
H24,1.73,-2.33,-1.97

Relaxed:
atom,x (Å),y (Å),z (Å)
C1,1.42,0.15,3.03
C2,0.41,-0.37,2.06
O3,0.62,-1.32,1.35
C4,-0.90,0.40,2.00
C5,-0.74,1.59,1.05
O6,-0.51,2.69,1.49
C7,-0.79,1.34,-0.40
C8,-0.95,0.12,-0.92
C9,-0.84,-0.22,-2.36
O10,-0.84,0.91,-3.17
C11,0.45,-1.03,-2.66
N12,0.88,-1.89,-1.72
O13,0.97,-0.89,-3.75
H14,1.53,1.23,2.91
H15,2.37,-0.35,2.89
H16,1.06,-0.01,4.05
H17,-1.14,0.82,2.98
H18,-1.69,-0.27,1.67
H19,-0.61,2.19,-1.04
H20,-1.14,-0.72,-0.26
H21,-1.67,-0.90,-2.63
H22,-0.24,0.71,-3.90
H23,0.62,-1.80,-0.75
H24,1.73,-2.38,-1.92